## Electron affinities of radicals (computed, gas phase, 298.15 K, ±0.5 kcal/mol)

{"radical": "COc1ccc([S])o1", "anion": "COc1ccc([S-])o1", "electron_affinity_kcal_per_mol": 43.8}
{"radical": "[CH2]S(=O)(=O)c1ccc(OC)o1", "anion": "[CH2-]S(=O)(=O)c1ccc(OC)o1", "electron_affinity_kcal_per_mol": 54.1}